A molecule relaxed and distorted, calculated positions (Å). Atoms in the order of the SMILES, hydrogens last

CP(C)(=O)c1ccc(CO)cc1:

6.872 eV higher:
Positions:
C1 -0.533 1.453 2.701
P2 -0.700 2.103 0.991
C3 -2.537 1.757 1.104
O4 -0.128 3.264 0.583
C5 -0.137 0.509 -0.018
C6 0.632 0.974 -0.905
C7 1.220 -0.061 -1.735
C8 1.004 -1.382 -1.359
C9 1.493 -2.411 -2.467
O10 1.965 -3.618 -1.497
C11 0.085 -1.608 -0.353
C12 -0.515 -0.749 0.428
H13 -0.952 2.329 3.513
H14 0.868 1.636 2.878
H15 -0.639 0.551 3.130
H16 -2.975 2.066 -0.078
H17 -2.979 2.525 1.648
H18 -2.938 0.830 1.282
H19 1.021 2.138 -0.907
H20 1.932 0.213 -2.450
H21 0.682 -2.955 -2.985
H22 2.362 -2.157 -2.987
H23 2.528 -3.198 -0.980
H24 -0.004 -2.740 -0.315
H25 -1.223 -0.924 1.230

Relaxed:
Positions:
C1 -0.358 1.588 2.797
P2 -0.757 1.983 1.085
C3 -2.548 1.821 0.982
O4 -0.243 3.291 0.634
C5 -0.105 0.611 0.112
C6 0.746 0.921 -0.946
C7 1.277 -0.095 -1.735
C8 0.959 -1.426 -1.487
C9 1.514 -2.525 -2.355
O10 1.968 -3.644 -1.611
C11 0.105 -1.736 -0.426
C12 -0.420 -0.727 0.367
H13 -0.800 2.347 3.441
H14 0.723 1.611 2.916
H15 -0.732 0.606 3.083
H16 -2.852 2.006 -0.046
H17 -3.007 2.567 1.628
H18 -2.878 0.826 1.283
H19 0.989 1.959 -1.130
H20 1.947 0.151 -2.549
H21 0.734 -2.914 -3.008
H22 2.307 -2.124 -2.990
H23 2.645 -3.340 -1.004
H24 -0.135 -2.772 -0.226
H25 -1.081 -0.988 1.186